Tautomers, computed (isolated molecules, 298.15 K, from a machine-learned potential, ±1.5 kJ/mol):

tautomer A	tautomer B	ΔH (A to B) (kJ/mol)	ΔG (A to B) (kJ/mol)
C=C(O)CC1COO1	CC(=O)CC1COO1	-45.0	-50.6
CC(O)=CC1COO1	CC(=O)CC1COO1	-29.7	-34.8
C=C(O)OC1COO1	CC(=O)OC1COO1	-105.2	-107.7
OC(O)=C1COO1	O=C(O)C1COO1	-117.4	-112.4